# Conformers of C[C@H]1CC[C@H]([S@@](C)=O)C1, calculated (isolated molecules, atoms numbered as in the SMILES, hydrogens last, from a machine-learned potential, ±0.1 kcal/mol)

conformer,shape,ΔE (kcal/mol)
1,C4-C5-S6-C7 71°,0.00
2,C4-C5-S6-C7 173°,0.07
3,C4-C5-S6-C7 -179°,0.32
4,C4-C5-S6-C7 -65°,1.76